Conformers, computed (gas phase, atoms numbered as in the SMILES, hydrogens last, from a machine-learned potential, ±0.004 eV)

**FC(F)[SiH2]COc1ccccc1**

conformer: shape | ΔE (eV)
1: F1-C2-Si4-C5 59°; C2-Si4-C5-O6 58°; Si4-C5-O6-C7 180°; C5-O6-C7-C8 -178° | 0.000
2: F1-C2-Si4-C5 -58°; C2-Si4-C5-O6 179°; Si4-C5-O6-C7 180°; C5-O6-C7-C8 1° | 0.020
3: F1-C2-Si4-C5 58°; C2-Si4-C5-O6 79°; Si4-C5-O6-C7 -78°; C5-O6-C7-C8 170° | 0.052
4: F1-C2-Si4-C5 -66°; C2-Si4-C5-O6 71°; Si4-C5-O6-C7 179°; C5-O6-C7-C8 180° | 0.054
5: F1-C2-Si4-C5 -176°; C2-Si4-C5-O6 -53°; Si4-C5-O6-C7 -80°; C5-O6-C7-C8 176° | 0.073

**CN(C)Cc1cccc([C@H](N)C(=O)Oc2ncnc3c2CCC3)c1**

1: C1-N2-C4-C5 171°; N2-C4-C5-C6 -43°; C8-C9-C10-N11 -143°; C9-C10-N11-H37 39°; C9-C10-C12-O13 96° | 0.000
2: C1-N2-C4-C5 172°; N2-C4-C5-C6 -46°; C8-C9-C10-N11 -123°; C9-C10-N11-H37 180°; C9-C10-C12-O13 93° | 0.038
3: C1-N2-C4-C5 171°; N2-C4-C5-C6 147°; C8-C9-C10-N11 35°; C9-C10-N11-H37 40°; C9-C10-C12-O13 98° | 0.073
4: C1-N2-C4-C5 -171°; N2-C4-C5-C6 -135°; C8-C9-C10-N11 -160°; C9-C10-N11-H37 -72°; C9-C10-C12-O13 -94° | 0.087
5: C1-N2-C4-C5 67°; N2-C4-C5-C6 49°; C8-C9-C10-N11 -119°; C9-C10-N11-H37 -78°; C9-C10-C12-O13 95° | 0.089

**O/N=C/N1CCO[C@H]1Nc1ccccc1**

1: H16-O1-N2-C3 -179°; N2-C3-N4-C5 -16°; O7-C8-N9-C10 -86°; C8-N9-C10-C11 30° | 0.000
2: H16-O1-N2-C3 -179°; N2-C3-N4-C5 -12°; O7-C8-N9-C10 -66°; C8-N9-C10-C11 179° | 0.001
3: H16-O1-N2-C3 179°; N2-C3-N4-C5 -14°; O7-C8-N9-C10 -74°; C8-N9-C10-C11 -1° | 0.025
4: H16-O1-N2-C3 -180°; N2-C3-N4-C5 161°; O7-C8-N9-C10 -85°; C8-N9-C10-C11 -149° | 0.030
5: H16-O1-N2-C3 176°; N2-C3-N4-C5 -163°; O7-C8-N9-C10 67°; C8-N9-C10-C11 -74° | 0.060

**O/N=C\N1CCO[C@H]1Nc1ccccc1**

1: H16-O1-N2-C3 180°; N2-C3-N4-C5 -178°; O7-C8-N9-C10 -84°; C8-N9-C10-C11 -147° | 0.000
2: H16-O1-N2-C3 -180°; N2-C3-N4-C5 -33°; O7-C8-N9-C10 -64°; C8-N9-C10-C11 -5° | 0.045
3: H16-O1-N2-C3 -174°; N2-C3-N4-C5 179°; O7-C8-N9-C10 68°; C8-N9-C10-C11 -69°; hydrogen bond N9-H···O1 2.24 Å | 0.047
4: H16-O1-N2-C3 -178°; N2-C3-N4-C5 -38°; O7-C8-N9-C10 -72°; C8-N9-C10-C11 -1° | 0.059

**C=C[C@H]1C[C@H]1OC(F)(F)F**

1: C1-C2-C3-C4 143°; C4-C5-O6-C7 165°; C5-O6-C7-F8 -179° | 0.000
2: C1-C2-C3-C4 144°; C4-C5-O6-C7 -88°; C5-O6-C7-F8 61° | 0.000
3: C1-C2-C3-C4 21°; C4-C5-O6-C7 164°; C5-O6-C7-F8 62° | 0.043
4: C1-C2-C3-C4 27°; C4-C5-O6-C7 -83°; C5-O6-C7-F8 -55° | 0.055
5: C1-C2-C3-C4 -119°; C4-C5-O6-C7 -173°; C5-O6-C7-F8 66° | 0.150

**S[C@]12CCC[C@H]1CC[C@H](CN1CCCCCC1)C2**

1: H19-S1-C2-C3 -68°; C8-C9-C10-N11 -177°; C9-C10-N11-C12 163°; S1 on C2 equatorial; C3 on C2 axial; C5 on C6 equatorial; C10 on C9 equatorial | 0.000
2: H19-S1-C2-C3 -68°; C8-C9-C10-N11 174°; C9-C10-N11-C12 156°; S1 on C2 equatorial; C3 on C2 axial; C5 on C6 equatorial; C10 on C9 equatorial | 0.001
3: H19-S1-C2-C3 -68°; C8-C9-C10-N11 -179°; C9-C10-N11-C12 -74°; S1 on C2 equatorial; C3 on C2 axial; C5 on C6 equatorial; C10 on C9 equatorial | 0.032
4: H19-S1-C2-C3 -66°; C8-C9-C10-N11 59°; C9-C10-N11-C12 76°; S1 on C2 equatorial; C3 on C2 axial; C5 on C6 equatorial; C10 on C9 equatorial | 0.037
5: H19-S1-C2-C3 -69°; C8-C9-C10-N11 -63°; C9-C10-N11-C12 93°; S1 on C2 equatorial; C3 on C2 axial; C5 on C6 equatorial; C10 on C9 equatorial | 0.038